Enthalpies of isomers of C7H13F3O2Si, computed (gas phase, 298.15 K, ±1 kJ/mol)

| isomer | ΔH relative to the lowest isomer listed (kJ/mol) |
| --- | --- |
| C[Si](C)(C)[C@@H](O)/C=C\OC(F)(F)F | 0.0 |
| C[Si](C)(C)[C@@H](O)/C=C/OC(F)(F)F | 1.6 |